# Enthalpies of isomers of C4H7F3O2S2, calculated (gas phase, 298.15 K, ±0.02 eV)

isomer: relative enthalpy (eV)
- C[S@](=O)CSCOC(F)(F)F: 0.706
- COCSSCOC(F)(F)F: 0.395
- CS(=O)(=O)CSCC(F)(F)F: 0.000